**Calculated geometry and vibrations (isolated molecules, Å, at the energy minimum)**

N#CCCOC(=O)CC1CCC1, C9H13NO2

Frequencies (harmonic, cm-1): 17, 40, 53, 88, 105, 142, 166, 195, 288, 309, 347, 368, 398, 454, 568, 602, 640, 705, 775, 796, 836, 864, 891, 917, 920, 938, 969, 989, 1024, 1060, 1079, 1105, 1131, 1159, 1195, 1209, 1228, 1259, 1260, 1261, 1272, 1282, 1298, 1307, 1360, 1372, 1414, 1433, 1462, 1478, 1485, 1492, 1496, 1520, 1792, 2302, 3042, 3050, 3053, 3068, 3071, 3073, 3086, 3090, 3115, 3126, 3127, 3137, 3156
Zero-point energy: 552.1 kJ/mol
Entropy at 298.15 K (vibrations below 60 cm^-1 counted as 60): 466.1 J/(mol K)
Rotational constants (GHz): 1.905, 0.416, 0.390

25
N#CCCOC(=O)CC1CCC1 C9H13NO2
N 2.5181 -3.4982 -1.5836
C 1.4045 -3.2624 -1.7830
C -0.0087 -2.9680 -2.0174
C -0.8236 -3.0244 -0.7328
O -0.3240 -2.1114 0.2440
C -0.6666 -0.8175 0.0576
O -1.3511 -0.4451 -0.8611
C -0.0850 0.0532 1.1351
C -0.3866 1.5174 0.9271
C 0.2904 2.2649 -0.2423
C 0.4230 3.4927 0.6854
C 0.2612 2.5378 1.8884
H -0.4053 -3.6968 -2.7241
H -0.0998 -1.9815 -2.4678
H -1.8617 -2.7917 -0.9577
H -0.7494 -4.0027 -0.2680
H 0.9927 -0.1247 1.1594
H -0.4716 -0.3037 2.0926
H -1.4648 1.6743 0.8832
H -0.2684 2.3666 -1.1683
H 1.2685 1.8318 -0.4591
H 1.3332 4.0839 0.6245
H -0.4372 4.1530 0.5887
H -0.3188 2.8750 2.7449
H 1.2311 2.1775 2.2342

Cc1cn(CNC(C)C)nn1, C7H14N4

Frequencies (harmonic, cm-1): 32, 44, 55, 63, 157, 189, 227, 250, 286, 304, 348, 395, 413, 464, 532, 634, 678, 714, 739, 787, 806, 824, 935, 951, 969, 1000, 1038, 1045, 1065, 1070, 1127, 1150, 1173, 1191, 1220, 1254, 1264, 1347, 1352, 1382, 1386, 1410, 1413, 1422, 1425, 1471, 1484, 1490, 1494, 1497, 1508, 1513, 1518, 1535, 1605, 2970, 3036, 3039, 3053, 3092, 3111, 3114, 3122, 3124, 3127, 3137, 3150, 3275, 3531
Zero-point energy: 571.4 kJ/mol
Entropy at 298.15 K (vibrations below 60 cm^-1 counted as 60): 452.6 J/(mol K)
Rotational constants (GHz): 2.067, 0.620, 0.588

25
Cc1cn(CNC(C)C)nn1 C7H14N4
C 1.8522 -0.6138 3.4743
C 1.6647 -0.0161 2.1241
C 0.6047 0.6823 1.5991
N 0.9872 0.9913 0.3393
C 0.2264 1.6246 -0.7416
N -0.1829 0.7264 -1.7795
C -0.9661 -0.4334 -1.3461
C -1.0640 -1.3989 -2.5127
C -2.3471 0.0069 -0.8886
N 2.2049 0.5047 0.0836
N 2.6237 -0.1030 1.1612
H 2.1063 -1.6685 3.3896
H 2.6627 -0.1186 4.0062
H 0.9451 -0.5227 4.0675
H -0.3476 0.9774 2.0009
H 0.8593 2.3956 -1.1718
H -0.6365 2.0930 -0.2744
H 0.6417 0.4084 -2.2728
H -0.4673 -0.9488 -0.5137
H -0.0735 -1.7114 -2.8444
H -1.5764 -0.9273 -3.3511
H -1.6170 -2.2907 -2.2225
H -2.8535 0.5338 -1.6971
H -2.3040 0.6686 -0.0236
H -2.9431 -0.8597 -0.6061